# Electron affinities of radicals, calculated (isolated molecules, 298.15 K, ±3 kJ/mol)

| radical | anion | electron affinity (kJ/mol) |
| --- | --- | --- |
| CCC(C)(C)C12CCCCC1[C](S(C)(=O)=O)CC2 | CCC(C)(C)C12CCCCC1[C-](S(C)(=O)=O)CC2 | 168 |
| [CH2]S(=O)(=O)C1CCC2(C(C)(C)CC)CCCCC12 | [CH2-]S(=O)(=O)C1CCC2(C(C)(C)CC)CCCCC12 | 228 |
| N#Cc1ccc([N]c2cccn2C(=O)Nc2c[nH]cn2)cc1 | N#Cc1ccc([N-]c2cccn2C(=O)Nc2c[nH]cn2)cc1 | 258 |
| N#Cc1ccc(Nc2cccn2C(=O)NC2=C[N]C=N2)cc1 | N#Cc1ccc(Nc2cccn2C(=O)Nc2c[n-]cn2)cc1 | 295 |
| N#Cc1ccc(Nc2cccn2C(=O)[N]c2c[nH]cn2)cc1 | N#Cc1ccc(Nc2cccn2C(=O)[N-]c2c[nH]cn2)cc1 | 334 |